Conformers (calculated, isolated molecules, atoms numbered as in the SMILES, hydrogens last, ±0.1 kcal/mol):

**N#Cc1ccc([C@@H]2C=C(c3ccncc3)C2)cc1**

conformer: shape | energy above the lowest (kcal/mol)
1: C5-C6-C7-C8 36°; C8-C9-C10-C11 -176° | 0.00
2: C5-C6-C7-C8 32°; C8-C9-C10-C11 179° | 0.01

**C/C(=C/Cc1ccccc1)OC(F)(F)F**

1: C2-C3-C4-C5 118°; C3-C4-C5-C6 117°; C1-C2-O11-C12 54°; C2-O11-C12-F13 45° | 0.00
2: C2-C3-C4-C5 -125°; C3-C4-C5-C6 68°; C1-C2-O11-C12 91°; C2-O11-C12-F13 62° | 0.13
3: C2-C3-C4-C5 109°; C3-C4-C5-C6 -69°; C1-C2-O11-C12 -53°; C2-O11-C12-F13 -165° | 0.15
4: C2-C3-C4-C5 -115°; C3-C4-C5-C6 61°; C1-C2-O11-C12 59°; C2-O11-C12-F13 45° | 0.21

**C/C(=C\Cc1ccccc1)OC(F)(F)F**

1: C2-C3-C4-C5 115°; C3-C4-C5-C6 134°; C1-C2-O11-C12 179°; C2-O11-C12-F13 -60° | 0.00
2: C2-C3-C4-C5 111°; C3-C4-C5-C6 121°; C1-C2-O11-C12 -176°; C2-O11-C12-F13 178° | 0.06
3: C2-C3-C4-C5 112°; C3-C4-C5-C6 -45°; C1-C2-O11-C12 -65°; C2-O11-C12-F13 77° | 0.07
4: C2-C3-C4-C5 112°; C3-C4-C5-C6 -52°; C1-C2-O11-C12 58°; C2-O11-C12-F13 163° | 0.19
5: C2-C3-C4-C5 -99°; C3-C4-C5-C6 -66°; C1-C2-O11-C12 -180°; C2-O11-C12-F13 61° | 0.72

**O/N=C/c1occc1C(F)F**

1: H12-O1-N2-C3 -177°; N2-C3-C4-O5 -170°; C7-C8-C9-F10 -37° | 0.00
2: H12-O1-N2-C3 -180°; N2-C3-C4-O5 -1°; C7-C8-C9-F10 -147° | 1.69
3: H12-O1-N2-C3 180°; N2-C3-C4-O5 179°; C7-C8-C9-F10 119° | 3.45

**O/N=C\c1occc1C(F)F**

1: H12-O1-N2-C3 -179°; N2-C3-C4-O5 -157°; C7-C8-C9-F10 0° | 0.00
2: H12-O1-N2-C3 -180°; N2-C3-C4-O5 0°; C7-C8-C9-F10 -121° | 1.93
3: H12-O1-N2-C3 179°; N2-C3-C4-O5 142°; C7-C8-C9-F10 148° | 3.55
4: H12-O1-N2-C3 -1°; N2-C3-C4-O5 3°; C7-C8-C9-F10 144° | 4.21

**CC[C@@]1([C@@H](O)[C@@H]2CCCC[C@@H]3NCCC[C@H]23)CCC[C@@H]1C(N)=O**

1: C1-C2-C3-C4 66°; C2-C3-C4-O5 -75°; C3-C4-O5-H30 -77°; C3-C4-C6-C7 178°; C19-C20-C21-N22 -24°; C10 on C11 axial; C6 on C16 equatorial; hydrogen bond O5-H···O23 1.83 Å | 0.00
2: C1-C2-C3-C4 60°; C2-C3-C4-O5 40°; C3-C4-O5-H30 -73°; C3-C4-C6-C7 -89°; C19-C20-C21-N22 -28°; C10 on C11 axial; C6 on C16 equatorial | 2.23
3: C1-C2-C3-C4 176°; C2-C3-C4-O5 -71°; C3-C4-O5-H30 83°; C3-C4-C6-C7 176°; C19-C20-C21-N22 138°; C10 on C11 axial; C6 on C16 equatorial; hydrogen bond N22-H···O5 2.18 Å | 2.89
4: C1-C2-C3-C4 -174°; C2-C3-C4-O5 63°; C3-C4-O5-H30 -77°; C3-C4-C6-C7 -91°; C19-C20-C21-N22 5°; C10 on C11 equatorial; C6 on C16 axial | 3.10
5: C1-C2-C3-C4 69°; C2-C3-C4-O5 -70°; C3-C4-O5-H30 61°; C3-C4-C6-C7 -85°; C19-C20-C21-N22 -36°; C10 on C11 equatorial; C6 on C16 axial | 3.75